Calculated conformers (gas phase, atoms numbered as in the SMILES, hydrogens last, ±0.004 eV)

**O=C(N[C@@H]1CC[C@@H]2S[C@H](CCO)C[C@H]21)c1nc[nH]n1**

conformer  shape                                                                                             ΔE (eV)
1          O1-C2-N3-C4 1°; C2-N3-C4-C5 -161°; S8-C9-C10-C11 47°; C9-C10-C11-O12 -87°; C10-C11-O12-H32 55°    0.000
2          O1-C2-N3-C4 1°; C2-N3-C4-C5 -161°; S8-C9-C10-C11 61°; C9-C10-C11-O12 180°; C10-C11-O12-H32 -62°   0.037
3          O1-C2-N3-C4 1°; C2-N3-C4-C5 -75°; S8-C9-C10-C11 47°; C9-C10-C11-O12 -87°; C10-C11-O12-H32 56°     0.040
4          O1-C2-N3-C4 2°; C2-N3-C4-C5 -161°; S8-C9-C10-C11 164°; C9-C10-C11-O12 -64°; C10-C11-O12-H32 -62°  0.042
5          O1-C2-N3-C4 -2°; C2-N3-C4-C5 -78°; S8-C9-C10-C11 60°; C9-C10-C11-O12 178°; C10-C11-O12-H32 175°   0.059

**C(=N/[C@@H]1CC[C@@H]2CCCC[C@H]21)/c1ccccc1**

conformer  shape                                                                              ΔE (eV)
1          C1-N2-C3-C4 -114°; N2-C1-C12-C13 -136°; C5 on C6 equatorial; C3 on C11 equatorial  0.000
2          C1-N2-C3-C4 -111°; N2-C1-C12-C13 44°; C5 on C6 equatorial; C3 on C11 equatorial    0.000
3          C1-N2-C3-C4 -121°; N2-C1-C12-C13 128°; C5 on C6 equatorial; C3 on C11 equatorial   0.022

**C(=N/[C@@H]1CC[C@H]2CCCC[C@H]21)/c1ccccc1**

conformer  shape                                                                         ΔE (eV)
1          C1-N2-C3-C4 -131°; N2-C1-C12-C13 57°; C5 on C6 equatorial; C3 on C11 axial    0.000
2          C1-N2-C3-C4 -136°; N2-C1-C12-C13 58°; C5 on C6 equatorial; C3 on C11 axial    0.001
3          C1-N2-C3-C4 -107°; N2-C1-C12-C13 -138°; C5 on C6 axial; C3 on C11 equatorial  0.018
4          C1-N2-C3-C4 -117°; N2-C1-C12-C13 -133°                                        0.139
5          C1-N2-C3-C4 -113°; N2-C1-C12-C13 -135°                                        0.185

**O=C=C([SiH3])CC(F)F**

conformer  shape                               ΔE (eV)
1          C2-C3-C5-C6 -79°; C3-C5-C6-F7 66°   0.000
2          C2-C3-C5-C6 107°; C3-C5-C6-F7 -60°  0.007